Effects of one substituent (calculated, gas phase, 298.15 K):

Addition of hydrogen cyanide to the carbonyl group with C#N (±4 kJ/mol)

substituent	molecule	product	reaction enthalpy (kJ/mol)
acetoxy	CC(=O)Oc1cccc(C(=O)CC(F)(F)F)c1	CC(=O)Oc1cccc(C(O)(C#N)CC(F)(F)F)c1	-32.2
cyano	N#Cc1cccc(C(=O)CC(F)(F)F)c1	N#Cc1cccc(C(O)(C#N)CC(F)(F)F)c1	-32.1
tert-butyl	CC(C)(C)c1cccc(C(=O)CC(F)(F)F)c1	CC(C)(C)c1cccc(C(O)(C#N)CC(F)(F)F)c1	-32.0
dimethylamino	CN(C)c1cccc(C(=O)CC(F)(F)F)c1	CN(C)c1cccc(C(O)(C#N)CC(F)(F)F)c1	-31.6
bromo	O=C(CC(F)(F)F)c1cccc(Br)c1	N#CC(O)(CC(F)(F)F)c1cccc(Br)c1	-31.3
chloro	O=C(CC(F)(F)F)c1cccc(Cl)c1	N#CC(O)(CC(F)(F)F)c1cccc(Cl)c1	-31.3
trifluoromethyl	O=C(CC(F)(F)F)c1cccc(C(F)(F)F)c1	N#CC(O)(CC(F)(F)F)c1cccc(C(F)(F)F)c1	-31.3
hydroxymethyl	O=C(CC(F)(F)F)c1cccc(CO)c1	N#CC(O)(CC(F)(F)F)c1cccc(CO)c1	-31.1
methylthio	CSc1cccc(C(=O)CC(F)(F)F)c1	CSc1cccc(C(O)(C#N)CC(F)(F)F)c1	-31.0
fluoro	O=C(CC(F)(F)F)c1cccc(F)c1	N#CC(O)(CC(F)(F)F)c1cccc(F)c1	-30.9
methyl	Cc1cccc(C(=O)CC(F)(F)F)c1	Cc1cccc(C(O)(C#N)CC(F)(F)F)c1	-30.9
ethyl	CCc1cccc(C(=O)CC(F)(F)F)c1	CCc1cccc(C(O)(C#N)CC(F)(F)F)c1	-30.9
amino	Nc1cccc(C(=O)CC(F)(F)F)c1	N#CC(O)(CC(F)(F)F)c1cccc(N)c1	-30.9
isopropyl	CC(C)c1cccc(C(=O)CC(F)(F)F)c1	CC(C)c1cccc(C(O)(C#N)CC(F)(F)F)c1	-30.8
nitro	O=C(CC(F)(F)F)c1cccc([N+](=O)[O-])c1	N#CC(O)(CC(F)(F)F)c1cccc([N+](=O)[O-])c1	-30.8
ethynyl	C#Cc1cccc(C(=O)CC(F)(F)F)c1	C#Cc1cccc(C(O)(C#N)CC(F)(F)F)c1	-30.7
vinyl	C=Cc1cccc(C(=O)CC(F)(F)F)c1	C=Cc1cccc(C(O)(C#N)CC(F)(F)F)c1	-30.7
mercapto	O=C(CC(F)(F)F)c1cccc(S)c1	N#CC(O)(CC(F)(F)F)c1cccc(S)c1	-30.6
H	O=C(CC(F)(F)F)c1ccccc1	N#CC(O)(CC(F)(F)F)c1ccccc1	-30.5
carbamoyl	NC(=O)c1cccc(C(=O)CC(F)(F)F)c1	N#CC(O)(CC(F)(F)F)c1cccc(C(N)=O)c1	-30.4
methylsulfonyl	CS(=O)(=O)c1cccc(C(=O)CC(F)(F)F)c1	CS(=O)(=O)c1cccc(C(O)(C#N)CC(F)(F)F)c1	-30.4
acetamido	CC(=O)Nc1cccc(C(=O)CC(F)(F)F)c1	CC(=O)Nc1cccc(C(O)(C#N)CC(F)(F)F)c1	-30.0
carboxy	O=C(O)c1cccc(C(=O)CC(F)(F)F)c1	N#CC(O)(CC(F)(F)F)c1cccc(C(=O)O)c1	-29.6
hydroxy	O=C(CC(F)(F)F)c1cccc(O)c1	N#CC(O)(CC(F)(F)F)c1cccc(O)c1	-29.5
methoxycarbonyl	COC(=O)c1cccc(C(=O)CC(F)(F)F)c1	COC(=O)c1cccc(C(O)(C#N)CC(F)(F)F)c1	-29.5
aminomethyl	NCc1cccc(C(=O)CC(F)(F)F)c1	N#CC(O)(CC(F)(F)F)c1cccc(CN)c1	-29.0
methoxy	COc1cccc(C(=O)CC(F)(F)F)c1	COc1cccc(C(O)(C#N)CC(F)(F)F)c1	-28.0
cyclopropyl	O=C(CC(F)(F)F)c1cccc(C2CC2)c1	N#CC(O)(CC(F)(F)F)c1cccc(C2CC2)c1	-27.7

Bond dissociation enthalpy (±2 kJ/mol)

substituent	molecule	product	bond dissociation enthalpy (kJ/mol)
tert-butyl	Cc1ccc2cccc(C(C)(C)C)c2c1	Cc1[c]c2c(C(C)(C)C)cccc2cc1 + [H]	451.4
acetamido	CC(=O)Nc1cccc2ccc(C)cc12	CC(=O)Nc1cccc2ccc(C)[c]c12 + [H]	459.4
carbamoyl	Cc1ccc2cccc(C(N)=O)c2c1	Cc1[c]c2c(C(N)=O)cccc2cc1 + [H]	464.8
isopropyl	Cc1ccc2cccc(C(C)C)c2c1	Cc1[c]c2c(C(C)C)cccc2cc1 + [H]	465.4
amino	Cc1ccc2cccc(N)c2c1	Cc1[c]c2c(N)cccc2cc1 + [H]	465.5
acetyl	CC(=O)c1cccc2ccc(C)cc12	CC(=O)c1cccc2ccc(C)[c]c12 + [H]	465.8
mercapto	Cc1ccc2cccc(S)c2c1	Cc1[c]c2c(S)cccc2cc1 + [H]	466.1
aminomethyl	Cc1ccc2cccc(CN)c2c1	Cc1[c]c2c(CN)cccc2cc1 + [H]	466.1
phenyl	Cc1ccc2cccc(-c3ccccc3)c2c1	Cc1[c]c2c(-c3ccccc3)cccc2cc1 + [H]	466.5
vinyl	C=Cc1cccc2ccc(C)cc12	C=Cc1cccc2ccc(C)[c]c12 + [H]	467.3
ethyl	CCc1cccc2ccc(C)cc12	CCc1cccc2ccc(C)[c]c12 + [H]	467.6
hydroxy	Cc1ccc2cccc(O)c2c1	Cc1[c]c2c(O)cccc2cc1 + [H]	468.1
benzyl	Cc1ccc2cccc(Cc3ccccc3)c2c1	Cc1[c]c2c(Cc3ccccc3)cccc2cc1 + [H]	469.1
methoxycarbonyl	COC(=O)c1cccc2ccc(C)cc12	COC(=O)c1cccc2ccc(C)[c]c12 + [H]	469.3
methyl	Cc1ccc2cccc(C)c2c1	Cc1[c]c2c(C)cccc2cc1 + [H]	469.4
dimethylamino	Cc1ccc2cccc(N(C)C)c2c1	Cc1[c]c2c(N(C)C)cccc2cc1 + [H]	469.4
carboxy	Cc1ccc2cccc(C(=O)O)c2c1	Cc1[c]c2c(C(=O)O)cccc2cc1 + [H]	469.4
nitro	Cc1ccc2cccc([N+](=O)[O-])c2c1	Cc1[c]c2c([N+](=O)[O-])cccc2cc1 + [H]	469.8
formyl	Cc1ccc2cccc(C=O)c2c1	Cc1[c]c2c(C=O)cccc2cc1 + [H]	470.1
cyclopropyl	Cc1ccc2cccc(C3CC3)c2c1	Cc1[c]c2c(C3CC3)cccc2cc1 + [H]	471.0
methylsulfonyl	Cc1ccc2cccc(S(C)(=O)=O)c2c1	Cc1[c]c2c(S(C)(=O)=O)cccc2cc1 + [H]	471.2
hydroxymethyl	Cc1ccc2cccc(CO)c2c1	Cc1[c]c2c(CO)cccc2cc1 + [H]	472.0
methylthio	CSc1cccc2ccc(C)cc12	CSc1cccc2ccc(C)[c]c12 + [H]	472.3
trifluoromethyl	Cc1ccc2cccc(C(F)(F)F)c2c1	Cc1[c]c2c(C(F)(F)F)cccc2cc1 + [H]	472.7
H	Cc1ccc2ccccc2c1	Cc1[c]c2ccccc2cc1 + [H]	473.0
bromo	Cc1ccc2cccc(Br)c2c1	Cc1[c]c2c(Br)cccc2cc1 + [H]	473.7
acetoxy	CC(=O)Oc1cccc2ccc(C)cc12	CC(=O)Oc1cccc2ccc(C)[c]c12 + [H]	473.8
chloro	Cc1ccc2cccc(Cl)c2c1	Cc1[c]c2c(Cl)cccc2cc1 + [H]	474.8
ethynyl	C#Cc1cccc2ccc(C)cc12	C#Cc1cccc2ccc(C)[c]c12 + [H]	475.8
methoxy	COc1cccc2ccc(C)cc12	COc1cccc2ccc(C)[c]c12 + [H]	475.8
fluoro	Cc1ccc2cccc(F)c2c1	Cc1[c]c2c(F)cccc2cc1 + [H]	477.3
cyano	Cc1ccc2cccc(C#N)c2c1	Cc1[c]c2c(C#N)cccc2cc1 + [H]	477.7

Deprotonation enthalpy (±1.8 kJ/mol)

substituent	molecule	product	deprotonation enthalpy (kJ/mol)
nitro	O=[N+]([O-])c1cc(O)n[nH]1	O=[N+]([O-])c1cc(O)n[n-]1	1382.0
cyano	N#Cc1cc(O)n[nH]1	N#Cc1cc(O)n[n-]1	1390.3
methylsulfonyl	CS(=O)(=O)c1cc(O)n[nH]1	CS(=O)(=O)c1cc(O)n[n-]1	1392.5
formyl	O=Cc1cc(O)n[nH]1	O=Cc1cc(O)n[n-]1	1411.2
trifluoromethyl	Oc1cc(C(F)(F)F)[nH]n1	Oc1cc(C(F)(F)F)[n-]n1	1411.2
carbamoyl	NC(=O)c1cc(O)n[nH]1	NC(=O)c1cc(O)n[n-]1	1418.3
bromo	Oc1cc(Br)[nH]n1	Oc1cc(Br)[n-]n1	1425.7
acetoxy	CC(=O)Oc1cc(O)n[nH]1	CC(=O)Oc1cc(O)n[n-]1	1427.6
carboxy	O=C(O)c1cc(O)n[nH]1	O=C(O)c1cc(O)n[n-]1	1428.2
chloro	Oc1cc(Cl)[nH]n1	Oc1cc(Cl)[n-]n1	1429.0
fluoro	Oc1cc(F)[nH]n1	Oc1cc(F)[n-]n1	1432.7
methoxycarbonyl	COC(=O)c1cc(O)n[nH]1	COC(=O)c1cc(O)n[n-]1	1436.9
acetamido	CC(=O)Nc1cc(O)n[nH]1	CC(=O)Nc1cc(O)n[n-]1	1440.1
ethynyl	C#Cc1cc(O)n[nH]1	C#Cc1cc(O)n[n-]1	1441.0
hydroxymethyl	OCc1cc(O)n[nH]1	OCc1cc(O)n[n-]1	1441.5
phenyl	Oc1cc(-c2ccccc2)[nH]n1	Oc1cc(-c2ccccc2)[n-]n1	1441.9
mercapto	Oc1cc(S)[nH]n1	Oc1cc(S)[n-]n1	1446.6
vinyl	C=Cc1cc(O)n[nH]1	C=Cc1cc(O)n[n-]1	1451.0
methylthio	CSc1cc(O)n[nH]1	CSc1cc(O)n[n-]1	1454.1
benzyl	Oc1cc(Cc2ccccc2)[nH]n1	Oc1cc(Cc2ccccc2)[n-]n1	1459.9
methoxy	COc1cc(O)n[nH]1	COc1cc(O)n[n-]1	1460.9
aminomethyl	NCc1cc(O)n[nH]1	NCc1cc(O)n[n-]1	1465.9
dimethylamino	CN(C)c1cc(O)n[nH]1	CN(C)c1cc(O)n[n-]1	1468.2
tert-butyl	CC(C)(C)c1cc(O)n[nH]1	CC(C)(C)c1cc(O)n[n-]1	1468.6
cyclopropyl	Oc1cc(C2CC2)[nH]n1	Oc1cc(C2CC2)[n-]n1	1468.7
amino	Nc1cc(O)n[nH]1	Nc1cc(O)n[n-]1	1470.8
isopropyl	CC(C)c1cc(O)n[nH]1	CC(C)c1cc(O)n[n-]1	1471.4
ethyl	CCc1cc(O)n[nH]1	CCc1cc(O)n[n-]1	1474.4
H	Oc1cc[nH]n1	Oc1cc[n-]n1	1475.6